Reaction thermochemistry (calculated, gas phase, 298.15 K, from a machine-learned potential, ±0.02 eV):

reaction: type | heat of reaction (eV)
- OC1CCCCCCN1 = C1=CNCCCCC1 + O: loss of water | 0.458
- OC1CCCCCCN1 + ClCl = OC1(Cl)CCCCCCN1 + Cl: chlorination of a saturated carbon | -1.526
- CCCC#CCC#N + C = CC + CCC#CCC#N: exchange of groups with methane | 0.134
- CCCC#CCC#N + [H][H] = CCCC=CCC#N: hydrogenation of the C#C bond to C=C | -1.820
- Sc1ccc(Cl)o1 + ClCl = Sc1oc(Cl)cc1Cl + Cl: chlorination of the aromatic ring | -1.066
- Sc1ccc(Cl)o1 + O[N+](=O)[O-] = O=[N+]([O-])c1cc(Cl)oc1S + O: nitration of the aromatic ring with nitric acid | -1.175
- FC1COC(S)C1 + ClCl = FC1COC(S)(Cl)C1 + Cl: chlorination of a saturated carbon | -1.271
- FC1COC(S)C1 + ClCl = FC1COC(S)C1Cl + Cl: chlorination of a saturated carbon | -1.155
- NC=NO + [H][H] = NCNO: hydrogenation of the C=N bond | -0.320
- C=COC(C=C)CO = C=COC(C=C)C=O + [H][H]: loss of hydrogen from the alcohol | 0.879
- C=COC(C=C)CO + C=CC=C = C=CC(CO)OC1CC=CCC1: Diels-Alder reaction with 1,3-butadiene | -1.698
- Cc1scnc1CN + O[N+](=O)[O-] = Cc1sc([N+](=O)[O-])nc1CN + O: nitration of the aromatic ring with nitric acid | -1.096
- CC(=O)NC(C)(N)O + O = CC(=O)O + CC(N)(N)O: hydrolysis of the C(=O)-N bond | 0.222
- CC(=O)NC(C)(N)O = C=C(N)NC(C)=O + O: loss of water | 0.767
- CC(=O)OCC(=O)CN + C = CC(=O)OCC=O + CCN: exchange of groups with methane | 0.457
- CC(=O)OCC(=O)CN + [H][H] = CC(=O)OCC(O)CN: hydrogenation of the C=O bond | -0.732
- Cc1cccc(Br)c1 + O[N+](=O)[O-] = Cc1cc(Br)cc([N+](=O)[O-])c1 + O: nitration of the aromatic ring with nitric acid | -1.273
- Cc1cccc(Br)c1 + O[N+](=O)[O-] = Cc1cc(Br)ccc1[N+](=O)[O-] + O: nitration of the aromatic ring with nitric acid | -1.203
- CC(=O)NCC=NCN + ClCl = CC(=O)NCC=NC(N)Cl + Cl: chlorination of a saturated carbon | -1.446
- CC(=O)NCC=NCN + ClCl = CC(=O)NC(Cl)C=NCN + Cl: chlorination of a saturated carbon | -1.286